**Enthalpies of homolysis, computed (gas phase, 298.15 K, ±0.02 eV)**

CS(=O)CC(O)CCO:

bond: radicals formed; enthalpy of homolysis (eV)
O-H: CS(=O)CC([O])CCO + hydrogen atom, [H]; 4.663
O-H: CS(=O)CC(O)CC[O] + hydrogen atom, [H]; 4.616
C-H: [CH2]S(=O)CC(O)CCO + hydrogen atom, [H]; 4.396
C-H: CS(=O)CC(O)[CH]CO + hydrogen atom, [H]; 4.372
C-H: CS(=O)[CH]C(O)CCO + hydrogen atom, [H]; 4.312
C-O: [CH2]CC(O)CS(C)=O + hydroxyl radical, [OH]; 4.165
C-O: CS(=O)C[CH]CCO + hydroxyl radical, [OH]; 4.080
C-H: CS(=O)CC(O)C[CH]O + hydrogen atom, [H]; 4.022
C-H: CS(=O)C[C](O)CCO + hydrogen atom, [H]; 3.980
C-C: [CH2]C(O)CS(C)=O + [CH2]O; 3.896
C-C: [CH2]S(C)=O + O[CH]CCO; 3.855
C-C: CS(=O)C[CH]O + [CH2]CO; 3.727
C-S: C[S]=O + [CH2]C(O)CCO; 2.541
C-S: methyl radical, [CH3] + O=[S]CC(O)CCO; 2.429

CC(=O)CCN(C=O)Cc1ccccc1:

C-H: CC(=O)CCN(C=O)Cc1[c]cccc1 + hydrogen atom, [H]; 4.909
C-H: CC(=O)CCN(C=O)Cc1cc[c]cc1 + hydrogen atom, [H]; 4.897
C-H: CC(=O)CCN(C=O)Cc1c[c]ccc1 + hydrogen atom, [H]; 4.880
C-C: [CH2]N(C=O)CCC(C)=O + phenyl radical, [c]1ccccc1; 4.217
C-N: CC(=O)CC[N]Cc1ccccc1 + formyl radical, [CH]=O; 4.204
C-H: [CH2]C(=O)CCN(C=O)Cc1ccccc1 + hydrogen atom, [H]; 4.192
C-N: [CH2]CC(C)=O + O=C[N]Cc1ccccc1; 4.185
C-H: CC(=O)C[CH]N(C=O)Cc1ccccc1 + hydrogen atom, [H]; 4.150
C-H: CC(=O)CCN([C]=O)Cc1ccccc1 + hydrogen atom, [H]; 4.085
C-H: CC(=O)[CH]CN(C=O)Cc1ccccc1 + hydrogen atom, [H]; 4.036
C-H: CC(=O)CCN([CH]c1ccccc1)C=O + hydrogen atom, [H]; 3.845
C-C: acetyl radical, C[C]=O + [CH2]CN(C=O)Cc1ccccc1; 3.739
C-C: methyl radical, [CH3] + O=[C]CCN(C=O)Cc1ccccc1; 3.725
C-N: CC(=O)CC[N]C=O + benzyl radical, [CH2]c1ccccc1; 3.625
C-C: [CH2]C(C)=O + [CH2]N(C=O)Cc1ccccc1; 3.463

N#Cc1ccc(C#N)c(C=O)c1:

C-C: [C]#N + N#Cc1cc[c]cc1C=O; 5.673
C-C: N#Cc1cc[c]c(C=O)c1 + [C]#N; 5.668
C-H: N#Cc1[c]c(C=O)c(C#N)cc1 + hydrogen atom, [H]; 5.095
C-H: N#Cc1c[c]c(C#N)c(C=O)c1 + hydrogen atom, [H]; 5.008
C-H: N#Cc1[c]cc(C#N)c(C=O)c1 + hydrogen atom, [H]; 5.007
C-C: N#Cc1[c]cc(C#N)cc1 + formyl radical, [CH]=O; 4.255
C-H: N#Cc1ccc(C#N)c([C]=O)c1 + hydrogen atom, [H]; 4.007

CC(=O)Oc1cocc1CO:

C-H: CC(=O)Oc1[c]occ1CO + hydrogen atom, [H]; 5.256
C-H: CC(=O)Oc1co[c]c1CO + hydrogen atom, [H]; 5.204
C-C: CC(=O)Oc1[c]coc1 + [CH2]O; 4.711
O-H: CC(=O)Oc1cocc1C[O] + hydrogen atom, [H]; 4.629
C-O: CC([O])=O + OCc1[c]coc1; 4.594
C-H: [CH2]C(=O)Oc1cocc1CO + hydrogen atom, [H]; 4.271
C-C: methyl radical, [CH3] + O=[C]Oc1cocc1CO; 4.213
C-H: CC(=O)Oc1cocc1[CH]O + hydrogen atom, [H]; 3.748
C-O: [CH2]c1cocc1OC(C)=O + hydroxyl radical, [OH]; 3.601
C-O: acetyl radical, C[C]=O + [O]c1cocc1CO; 3.106

COC(=O)C=CC=CC=O:

C-C: [CH]=CC(=O)OC + [CH]=CC=O; 5.187
C-H: COC(=O)C=CC=[C]C=O + hydrogen atom, [H]; 4.930
C-H: COC(=O)[C]=CC=CC=O + hydrogen atom, [H]; 4.913
C-C: CO[C]=O + [CH]=CC=CC=O; 4.617
C-H: COC(=O)C=[C]C=CC=O + hydrogen atom, [H]; 4.374
C-O: methoxy radical, C[O] + O=[C]C=CC=CC=O; 4.359
C-H: COC(=O)C=C[C]=CC=O + hydrogen atom, [H]; 4.334
C-H: [CH2]OC(=O)C=CC=CC=O + hydrogen atom, [H]; 4.298
C-C: [CH]=CC=CC(=O)OC + formyl radical, [CH]=O; 4.254
C-H: COC(=O)C=CC=C[C]=O + hydrogen atom, [H]; 3.928
C-O: methyl radical, [CH3] + [O]C(=O)C=CC=CC=O; 3.854

CN(c1nccnn1)c1cnoc1CN:

C-H: CN(c1nccnn1)c1[c]noc1CN + hydrogen atom, [H]; 5.055
C-H: CN(c1nc[c]nn1)c1cnoc1CN + hydrogen atom, [H]; 4.820
C-C: CN(c1[c]onc1)c1nccnn1 + [CH2]N; 4.551
C-H: CN(c1n[c]cnn1)c1cnoc1CN + hydrogen atom, [H]; 4.551
C-N: C[N]c1nccnn1 + NCc1[c]cno1; 4.551
N-H: CN(c1nccnn1)c1cnoc1C[NH] + hydrogen atom, [H]; 4.462
C-N: C[N]c1cnoc1CN + [c]1nccnn1; 4.058
C-H: [CH2]N(c1nccnn1)c1cnoc1CN + hydrogen atom, [H]; 4.033
C-H: CN(c1nccnn1)c1cnoc1[CH]N + hydrogen atom, [H]; 3.501
C-N: [CH2]c1oncc1N(C)c1nccnn1 + amino radical, [NH2]; 3.180
C-N: methyl radical, [CH3] + NCc1oncc1[N]c1nccnn1; 3.172